Calculated conformers (isolated molecules, atoms numbered as in the SMILES, hydrogens last, machine-learned potential, ±0.1 kcal/mol)

CN(c1nsc([N+](=O)[O-])n1)c1cnc[nH]1

| conformer | shape | energy above the lowest (kcal/mol) |
| --- | --- | --- |
| 1 | C1-N2-C3-N4 180°; S5-C6-N7-O8 -179°; C1-N2-C11-C12 1°; hydrogen bond N15-H···N4 2.05 Å | 0.00 |
| 2 | C1-N2-C3-N4 -1°; S5-C6-N7-O8 179°; C1-N2-C11-C12 -2°; hydrogen bond N15-H···N10 2.08 Å | 0.27 |
| 3 | C1-N2-C3-N4 179°; S5-C6-N7-O8 0°; C1-N2-C11-C12 180° | 5.02 |
| 4 | C1-N2-C3-N4 -1°; S5-C6-N7-O8 -1°; C1-N2-C11-C12 -161° | 5.80 |

CN(c1onnc1Cl)[C@@H]1CCSC[C@H]1COC(F)(F)F

| conformer | shape | energy above the lowest (kcal/mol) |
| --- | --- | --- |
| 1 | C1-N2-C3-O4 -2°; C1-N2-C9-C10 55°; C13-C14-C15-O16 -60°; C14-C15-O16-C17 -179°; C15-O16-C17-F18 61°; N2 on C9 equatorial; C15 on C14 equatorial | 0.00 |
| 2 | C1-N2-C3-O4 -3°; C1-N2-C9-C10 57°; C13-C14-C15-O16 -60°; C14-C15-O16-C17 -104°; C15-O16-C17-F18 55°; N2 on C9 equatorial; C15 on C14 equatorial | 0.29 |
| 3 | C1-N2-C3-O4 -171°; C1-N2-C9-C10 58°; C13-C14-C15-O16 65°; C14-C15-O16-C17 159°; C15-O16-C17-F18 57°; N2 on C9 equatorial; C15 on C14 equatorial | 0.34 |
| 4 | C1-N2-C3-O4 -180°; C1-N2-C9-C10 -93°; C13-C14-C15-O16 -58°; C14-C15-O16-C17 -177°; C15-O16-C17-F18 -179°; N2 on C9 equatorial; C15 on C14 equatorial | 2.09 |
| 5 | C1-N2-C3-O4 3°; C1-N2-C9-C10 51°; C13-C14-C15-O16 -63°; C14-C15-O16-C17 -101°; C15-O16-C17-F18 -65° | 4.35 |

CN(c1scc(O)c1C(=O)O)[C@@H](Br)P(C)C

| conformer | shape | energy above the lowest (kcal/mol) |
| --- | --- | --- |
| 1 | C1-N2-C3-S4 -79°; C5-C6-O7-H21 180°; C6-C8-C9-O10 0°; C8-C9-O11-H22 3°; C1-N2-C12-Br13 61°; hydrogen bond O7-H···O10 1.82 Å | 0.00 |
| 2 | C1-N2-C3-S4 105°; C5-C6-O7-H21 178°; C6-C8-C9-O10 -3°; C8-C9-O11-H22 -179°; C1-N2-C12-Br13 -61°; hydrogen bond O7-H···O10 1.81 Å | 0.90 |
| 3 | C1-N2-C3-S4 -95°; C5-C6-O7-H21 -177°; C6-C8-C9-O10 -3°; C8-C9-O11-H22 180°; C1-N2-C12-Br13 68°; hydrogen bond O7-H···O10 1.82 Å | 1.25 |
| 4 | C1-N2-C3-S4 124°; C5-C6-O7-H21 178°; C6-C8-C9-O10 168°; C8-C9-O11-H22 177°; C1-N2-C12-Br13 -71° | 2.82 |
| 5 | C1-N2-C3-S4 56°; C5-C6-O7-H21 -178°; C6-C8-C9-O10 6°; C8-C9-O11-H22 -6°; C1-N2-C12-Br13 150°; hydrogen bond O7-H···O10 1.80 Å | 4.72 |

CN(c1sccc1C#N)C1CC1

| conformer | shape | energy above the lowest (kcal/mol) |
| --- | --- | --- |
| 1 | C1-N2-C3-S4 -148°; C1-N2-C10-C11 -72° | 0.00 |
| 2 | C1-N2-C3-S4 -26°; C1-N2-C10-C11 133° | 0.62 |
| 3 | C1-N2-C3-S4 43°; C1-N2-C10-C11 149° | 2.26 |

CN(c1snnc1C#Cc1ccco1)C1(Cl)CCCC1

| conformer | shape | energy above the lowest (kcal/mol) |
| --- | --- | --- |
| 1 | C1-N2-C3-S4 106°; C1-N2-C15-Cl16 -71° | 0.00 |
| 2 | C1-N2-C3-S4 -104°; C1-N2-C15-Cl16 71° | 0.00 |
| 3 | C1-N2-C3-S4 -106°; C1-N2-C15-Cl16 71° | 0.02 |
| 4 | C1-N2-C3-S4 139°; C1-N2-C15-Cl16 71° | 2.78 |

CN1[C@@H](B(O)O)OC[C@@H](O)[C@@]1(Cl)N(Cc1ncco1)[Si](C)(C)C

| conformer | shape | energy above the lowest (kcal/mol) |
| --- | --- | --- |
| 1 | N2-C3-B4-O5 39°; C3-B4-O5-H28 1°; C3-B4-O6-H29 1°; C8-C9-O10-H33 42°; C9-C11-N13-C14 104°; hydrogen bond O5-H···N16 1.89 Å; hydrogen bond O10-H···O7 2.26 Å | 0.00 |
| 2 | N2-C3-B4-O5 40°; C3-B4-O5-H28 -4°; C3-B4-O6-H29 -176°; C8-C9-O10-H33 37°; C9-C11-N13-C14 -77°; C1 on N2 equatorial; B4 on C3 equatorial; O10 on C9 axial; Cl12 on C11 axial; N13 on C11 equatorial; hydrogen bond O10-H···O7 2.23 Å | 2.90 |
| 3 | N2-C3-B4-O5 34°; C3-B4-O5-H28 -4°; C3-B4-O6-H29 -176°; C8-C9-O10-H33 44°; C9-C11-N13-C14 -58°; C1 on N2 equatorial; B4 on C3 equatorial; O10 on C9 axial; Cl12 on C11 axial; N13 on C11 equatorial | 4.00 |
| 4 | N2-C3-B4-O5 -120°; C3-B4-O5-H28 -178°; C3-B4-O6-H29 179°; C8-C9-O10-H33 42°; C9-C11-N13-C14 87°; C1 on N2 equatorial; B4 on C3 equatorial; O10 on C9 axial; Cl12 on C11 axial; N13 on C11 equatorial; hydrogen bond O10-H···O7 2.27 Å | 8.29 |